# Computed isomers of C16H18O (gas phase, 298.15 K, from a machine-learned potential, ±3 kJ/mol)

isomer: enthalpy above the lowest of these (kJ/mol)
CC(=O)c1cccc2ccc(C(C)(C)C)cc12: 0.0
CC(C)(C)c1ccc(Oc2ccccc2)cc1: 64.0
CC(=O)c1ccc2cccc(C(C)(C)C)c2c1: 9.0
COc1ccc(C(C)C)cc1-c1ccccc1: 68.9
CCCOc1cccc(Cc2ccccc2)c1: 69.0
CC(C)c1cccc(OCc2ccccc2)c1: 71.7